Computed positions (Å) and forces (kcal/mol/Å, ±0.2), one bond to hydrogen stretched or pressed. Atoms in the order of the SMILES, hydrogens last

molecule                    bond    relaxed length (Å)  length (Å)  force on H, away from its neighbour (kcal/mol/Å)  energy above the relaxed shape (kcal/mol)
Br[C@@H]1C[C@@H]1Oc1ccccc1  C4–H15  1.084               0.997       88.4                                              3.5

Br[C@@H]1C[C@@H]1Oc1ccccc1:

atom  x (Å)   y (Å)   z (Å)   Fx (kcal/mol/Å)  Fy (kcal/mol/Å)  Fz (kcal/mol/Å)
Br1   1.560   1.714   -1.965  0.0              0.0              -0.1
C2    2.323   0.123   -1.259  -0.2             0.7              -1.3
C3    2.210   -1.155  -2.038  1.2              0.2              -0.8
C4    1.422   -0.982  -0.784  -22.8            41.6             -70.2
O5    0.050   -0.876  -0.960  -2.8             1.2              -0.3
C6    -0.646  -0.237  0.036   0.7              -0.9             -1.2
C7    -0.047  0.397   1.117   -0.3             0.4              0.7
C8    -0.852  1.013   2.074   -0.4             -0.4             -0.3
C9    -2.234  0.999   1.956   0.2              -0.3             -0.8
C10   -2.820  0.362   0.863   0.5              0.4              0.6
C11   -2.032  -0.256  -0.094  -0.3             -0.2             -0.2
H12   3.225   0.328   -0.705  0.2              -0.1             0.2
H13   1.637   -1.109  -2.951  -0.1             0.1              -0.2
H14   3.055   -1.828  -2.040  -0.7             0.3              0.1
H15   1.697   -1.471  0.040   24.5             -43.2            73.1
H16   1.027   0.436   1.212   0.5              -0.2             -0.1
H17   -0.385  1.509   2.912   0.2              0.2              0.2
H18   -2.849  1.481   2.701   -0.3             0.2              0.4
H19   -3.896  0.347   0.757   -0.1             -0.1             0.0
H20   -2.468  -0.756  -0.946  0.1              0.1              -0.1